Electron affinities of radicals, computed (isolated molecules, 298.15 K, from a machine-learned potential, ±0.6 kcal/mol):

radical,anion,electron affinity (kcal/mol)
[CH2]C(=O)C(=O)Cc1ccc(C)cc1,[CH2-]C(=O)C(=O)Cc1ccc(C)cc1,56.8
CC(=O)C(=O)[CH]c1ccc(C)cc1,CC(=O)C(=O)[CH-]c1ccc(C)cc1,55.4
[N-]=[N+]=NC(=O)C=CC[O],[N-]=[N+]=NC(=O)C=CC[O-],59.9
[O]CN1CC(Cl)CC1=O,O=C1CC(Cl)CN1C[O-],62.5
COc1cccc(C[CH]S(C)(=O)=O)c1,COc1cccc(C[CH-]S(C)(=O)=O)c1,49.2
[CH2]S(=O)(=O)CCc1cccc(OC)c1,[CH2-]S(=O)(=O)CCc1cccc(OC)c1,53.1
CCN=C[CH]C(C)=O,CCN=C[CH-]C(C)=O,52.7
[CH2]C(=O)CC=NCC,[CH2-]C(=O)CC=NCC,47.8
[C]#Cc1c[nH]c(Cc2ccccc2)n1,[C-]#Cc1c[nH]c(Cc2ccccc2)n1,64.3
C#CC1=C[N]C(Cc2ccccc2)=N1,C#Cc1c[n-]c(Cc2ccccc2)n1,67.2